**Geometry, calculated (gas phase, Å, at the energy minimum)**

NC[C@H](N)[C@@H]1CNCN[C@]1(N)O, C6H17N5O

29
NC[C@H](N)[C@@H]1CNCN[C@]1(N)O
H 0.975 3.735 0.930
C -0.628 0.924 0.049
H 0.421 -2.387 1.741
H 2.357 2.218 -0.179
N -1.635 -2.295 -1.137
H 0.461 2.416 2.002
H -2.016 -2.916 -1.836
C 1.751 0.513 0.732
N -0.197 -1.867 1.137
H -2.064 -1.381 -1.235
H -1.407 1.217 -1.798
H -0.990 -2.452 0.890
H 0.940 0.299 -1.241
H 2.671 -0.011 0.469
N 2.014 1.946 0.736
H -2.519 1.048 -0.611
H -0.980 -0.292 1.508
H 0.083 -1.603 -2.226
O -1.197 0.642 1.300
H 0.223 -3.153 -1.399
C 0.470 -1.461 -0.113
H 1.500 -1.831 -0.101
N -0.231 2.324 -0.008
H -1.066 2.878 0.159
C 0.627 0.071 -0.217
C 0.789 2.665 0.988
H 1.489 0.221 1.752
C -0.197 -2.149 -1.318
N -1.645 0.681 -0.971

Rotational constants (GHz): 1.573, 0.720, 0.618

NC[C@H](N)[C@@H]1CNCN[C@@]1(N)O, C6H17N5O

29
NC[C@H](N)[C@@H]1CNCN[C@@]1(N)O
O -1.158 1.124 -1.258
H 2.287 0.465 -2.555
H -1.525 0.562 2.704
N -1.898 -0.487 0.374
H 0.215 -1.043 1.959
H -0.328 -0.843 -2.498
C 0.911 -1.065 -0.758
H -2.015 1.563 -1.257
H -1.694 -1.322 -0.160
H 0.812 1.176 -2.467
N 1.314 0.371 -2.817
H -1.041 2.246 2.954
H 1.126 1.693 2.311
N 0.500 0.921 2.511
H 1.994 -1.156 -0.578
N 0.208 -2.312 -0.431
H 1.855 -0.442 1.702
C 0.734 -0.838 -2.263
H -2.857 -0.187 0.262
H 1.181 -1.696 -2.774
N -1.270 1.665 0.973
C -0.996 0.570 0.047
C 0.464 0.098 0.140
H 1.063 0.962 -0.166
H 0.510 -3.042 -1.064
C 0.797 -0.188 1.612
C -0.875 1.359 2.347
H 0.435 -2.627 0.503
H -0.748 2.471 0.647

Rotational constants (GHz): 1.385, 0.730, 0.655